## Calculated isomers of C6H9NO5 (isolated molecules, 298.15 K, from a machine-learned potential, ±2 kJ/mol)

isomer,ΔH relative to the lowest isomer listed (kJ/mol)
CC(=O)O[C@@H](CC(N)=O)C(=O)O,0
COC(=O)CNC(=O)CC(=O)O,29
NC(=O)CC(=O)OC(=O)CCO,59
CC(=O)NCOC(=O)[C@@H](O)C=O,126
COC(=O)/C(COC(C)=O)=N/O,277